Conformers (calculated, gas phase, atoms numbered as in the SMILES, hydrogens last, from a machine-learned potential, ±0.4 kJ/mol)

C#Cc1nc(C)c(C(=O)OC)c(C=C)c1[C@@H](C)[C@H]1CCCC[C@@H]1Cl

| conformer | shape | energy above the lowest (kJ/mol) |
| --- | --- | --- |
| 1 | C5-C7-C8-O9 69°; C7-C8-O10-C11 -178°; C7-C12-C13-C14 46°; C12-C15-C16-C17 -73°; C15-C16-C18-C19 59°; C16 on C18 equatorial; Cl24 on C23 equatorial | 0.0 |
| 2 | C5-C7-C8-O9 65°; C7-C8-O10-C11 -177°; C7-C12-C13-C14 63°; C12-C15-C16-C17 -45°; C15-C16-C18-C19 2°; C16 on C18 equatorial; Cl24 on C23 equatorial | 0.5 |
| 3 | C5-C7-C8-O9 -68°; C7-C8-O10-C11 177°; C7-C12-C13-C14 -55°; C12-C15-C16-C17 110°; C15-C16-C18-C19 60°; C16 on C18 equatorial; Cl24 on C23 equatorial | 0.7 |
| 4 | C5-C7-C8-O9 107°; C7-C8-O10-C11 179°; C7-C12-C13-C14 -60°; C12-C15-C16-C17 118°; C15-C16-C18-C19 16°; C16 on C18 equatorial; Cl24 on C23 equatorial | 1.0 |
| 5 | C5-C7-C8-O9 -68°; C7-C8-O10-C11 177°; C7-C12-C13-C14 -57°; C12-C15-C16-C17 -21°; C15-C16-C18-C19 147°; C16 on C18 equatorial; Cl24 on C23 equatorial | 1.4 |

C#Cc1nc(C)c(C(=O)OC)c(C=C)c1[C@@H](C)[C@H]1CCCC[C@H]1Cl

| conformer | shape | energy above the lowest (kJ/mol) |
| --- | --- | --- |
| 1 | C5-C7-C8-O9 67°; C7-C8-O10-C11 -178°; C7-C12-C13-C14 55°; C12-C15-C16-C17 115°; C15-C16-C18-C19 57°; C16 on C18 equatorial; Cl24 on C23 axial | 0.0 |
| 2 | C5-C7-C8-O9 102°; C7-C8-O10-C11 178°; C7-C12-C13-C14 -57°; C12-C15-C16-C17 115°; C15-C16-C18-C19 59°; C16 on C18 equatorial; Cl24 on C23 axial | 3.0 |
| 3 | C5-C7-C8-O9 -105°; C7-C8-O10-C11 -178°; C7-C12-C13-C14 52°; C12-C15-C16-C17 -72°; C15-C16-C18-C19 52°; C16 on C18 equatorial; Cl24 on C23 axial | 6.1 |
| 4 | C5-C7-C8-O9 66°; C7-C8-O10-C11 -177°; C7-C12-C13-C14 60°; C12-C15-C16-C17 -37°; C15-C16-C18-C19 164°; C16 on C18 equatorial; Cl24 on C23 axial | 20.4 |

COc1cccc2c1C[C@@H](C(=O)c1ncncc1C(F)(F)F)C2

| conformer | shape | energy above the lowest (kJ/mol) |
| --- | --- | --- |
| 1 | C1-O2-C3-C4 1°; C9-C10-C11-O12 117°; C10-C11-C13-N14 -49°; C17-C18-C19-F20 138° | 0.0 |
| 2 | C1-O2-C3-C4 0°; C9-C10-C11-O12 119°; C10-C11-C13-N14 -43°; C17-C18-C19-F20 -100° | 1.1 |
| 3 | C1-O2-C3-C4 1°; C9-C10-C11-O12 1°; C10-C11-C13-N14 49°; C17-C18-C19-F20 100° | 1.8 |
| 4 | C1-O2-C3-C4 -1°; C9-C10-C11-O12 1°; C10-C11-C13-N14 44°; C17-C18-C19-F20 -137° | 2.1 |
| 5 | C1-O2-C3-C4 1°; C9-C10-C11-O12 87°; C10-C11-C13-N14 25°; C17-C18-C19-F20 -132° | 4.9 |

COC(=O)C#CCC(C)=O

| conformer | shape | energy above the lowest (kJ/mol) |
| --- | --- | --- |
| 1 | C1-O2-C3-O4 0°; C6-C7-C8-C9 32° | 0.0 |
| 2 | C1-O2-C3-O4 0°; C6-C7-C8-C9 -38° | 0.5 |
| 3 | C1-O2-C3-O4 0°; C6-C7-C8-C9 32° | 1.6 |
| 4 | C1-O2-C3-O4 0°; C6-C7-C8-C9 180° | 5.9 |
| 5 | C1-O2-C3-O4 0°; C6-C7-C8-C9 179° | 7.1 |

O=S(=O)(Nc1ccc2[nH]cnc2n1)[C@@H](Sc1ccccc1)C(F)F

| conformer | shape | energy above the lowest (kJ/mol) |
| --- | --- | --- |
| 1 | O1-S2-N4-C5 -54°; S2-N4-C5-C6 172°; O1-S2-C14-S15 173°; S2-C14-S15-C16 -105°; C14-S15-C16-C17 122° | 0.0 |
| 2 | O1-S2-N4-C5 55°; S2-N4-C5-C6 -45°; O1-S2-C14-S15 39°; S2-C14-S15-C16 67°; C14-S15-C16-C17 -90° | 4.1 |
| 3 | O1-S2-N4-C5 -51°; S2-N4-C5-C6 59°; O1-S2-C14-S15 166°; S2-C14-S15-C16 92°; C14-S15-C16-C17 98° | 8.1 |
| 4 | O1-S2-N4-C5 29°; S2-N4-C5-C6 -13°; O1-S2-C14-S15 -63°; S2-C14-S15-C16 -100°; C14-S15-C16-C17 -54° | 8.9 |
| 5 | O1-S2-N4-C5 176°; S2-N4-C5-C6 70°; O1-S2-C14-S15 167°; S2-C14-S15-C16 -93°; C14-S15-C16-C17 98° | 9.0 |

CC(=O)c1nc(CB(O)O)cs1

| conformer | shape | energy above the lowest (kJ/mol) |
| --- | --- | --- |
| 1 | C1-C2-C4-N5 -1°; N5-C6-C7-B8 40°; C6-C7-B8-O9 154°; C7-B8-O9-H18 177°; C7-B8-O10-H19 2°; hydrogen bond O10-H···N5 1.95 Å | 0.0 |
| 2 | C1-C2-C4-N5 -1°; N5-C6-C7-B8 43°; C6-C7-B8-O9 153°; C7-B8-O9-H18 -3°; C7-B8-O10-H19 3°; hydrogen bond O10-H···N5 1.96 Å | 12.2 |
| 3 | C1-C2-C4-N5 -1°; N5-C6-C7-B8 64°; C6-C7-B8-O9 31°; C7-B8-O9-H18 180°; C7-B8-O10-H19 -177° | 29.8 |